A molecule relaxed and distorted: calculated positions (Å); atoms in the order of the SMILES, hydrogens last

# N#CCN(F)C(=O)O

2.533 eV higher:
atom x y z
N1 -2.333 -1.459 0.524
C2 -1.666 -0.980 -0.193
C3 -0.514 -0.266 -1.203
N4 0.904 -0.296 -0.485
F5 0.886 -1.433 0.182
C6 0.511 0.771 0.572
O7 0.077 1.846 0.465
O8 1.431 0.464 1.545
H9 -0.397 -1.104 -1.838
H10 -0.771 0.723 -1.589
H11 1.471 1.175 2.208

Relaxed:
atom x y z
N1 -2.480 -1.208 0.364
C2 -1.627 -0.810 -0.305
C3 -0.526 -0.306 -1.139
N4 0.723 -0.172 -0.417
F5 1.094 -1.434 0.049
C6 0.736 0.785 0.610
O7 0.125 1.814 0.506
O8 1.548 0.443 1.602
H9 -0.356 -0.977 -1.976
H10 -0.775 0.683 -1.515
H11 1.540 1.183 2.220